# Conformers (calculated, isolated molecules, atoms numbered as in the SMILES, hydrogens last, ±0.1 kcal/mol)

## C/[N+]([O-])=C/C(F)(F)F

conformer	shape	relative energy (kcal/mol)
1	N2-C4-C5-F6 -180°	0.00
2	N2-C4-C5-F6 180°	1.37

## C/[N+]([O-])=C/C1CCC1

conformer	shape	relative energy (kcal/mol)
1	N2-C4-C5-C6 -54°	0.00
2	N2-C4-C5-C6 74°	0.65
3	N2-C4-C5-C6 -53°	1.76
4	N2-C4-C5-C6 -177°	1.83

## C/[N+]([O-])=C/CC(=O)O

conformer	shape	relative energy (kcal/mol)
1	N2-C4-C5-C6 -75°; C4-C5-C6-O7 -120°; C5-C6-O8-H15 -2°; hydrogen bond O8-H···O3 1.68 Å	0.00
2	N2-C4-C5-C6 -64°; C4-C5-C6-O7 -30°; C5-C6-O8-H15 179°	3.56
3	N2-C4-C5-C6 58°; C4-C5-C6-O7 -150°; C5-C6-O8-H15 180°	4.14

## C/[N+]([O-])=C\CCO

conformer	shape	relative energy (kcal/mol)
1	N2-C4-C5-C6 -97°; C4-C5-C6-O7 63°; C5-C6-O7-H16 -73°	0.00
2	N2-C4-C5-C6 -84°; C4-C5-C6-O7 -179°; C5-C6-O7-H16 175°	0.97
3	N2-C4-C5-C6 -87°; C4-C5-C6-O7 -174°; C5-C6-O7-H16 -68°	1.60
4	N2-C4-C5-C6 -104°; C4-C5-C6-O7 -62°; C5-C6-O7-H16 174°	1.86

## C/[N+]([O-])=C/Cc1ccccc1

conformer	shape	relative energy (kcal/mol)
1	N2-C4-C5-C6 92°; C4-C5-C6-C7 110°	0.00
2	N2-C4-C5-C6 -89°; C4-C5-C6-C7 -100°	0.03

## C/[N+]([O-])=C/S(C)(=O)=O

conformer	shape	relative energy (kcal/mol)
1	N2-C4-S5-C6 -56°	0.00
2	N2-C4-S5-C6 -180°	6.97